## Conformers, computed (isolated molecules, atoms numbered as in the SMILES, hydrogens last, ±0.4 kJ/mol)

### C=CC1=C[C@@H]1C(C)C

conformer	shape	ΔE (kJ/mol)
1	C1-C2-C3-C4 179°; C4-C5-C6-C7 90°	0.0
2	C1-C2-C3-C4 -177°; C4-C5-C6-C7 -156°	0.1
3	C1-C2-C3-C4 3°; C4-C5-C6-C7 -149°	9.3
4	C1-C2-C3-C4 6°; C4-C5-C6-C7 -29°	9.6

### CN(C)CCc1cccc(-c2ccccc2)c1

conformer	shape	ΔE (kJ/mol)
1	C1-N2-C4-C5 -69°; N2-C4-C5-C6 -174°; C4-C5-C6-C7 91°; C9-C10-C11-C12 -141°	0.0
2	C1-N2-C4-C5 -171°; N2-C4-C5-C6 172°; C4-C5-C6-C7 -87°; C9-C10-C11-C12 38°	0.0
3	C1-N2-C4-C5 -169°; N2-C4-C5-C6 175°; C4-C5-C6-C7 93°; C9-C10-C11-C12 141°	0.1
4	C1-N2-C4-C5 72°; N2-C4-C5-C6 65°; C4-C5-C6-C7 95°; C9-C10-C11-C12 -142°	0.6

### C=CNC(=S)N[N+](=O)[O-]

conformer	shape	ΔE (kJ/mol)
1	C1-C2-N3-C4 180°; C2-N3-C4-S5 0°; N3-C4-N6-N7 2°; C4-N6-N7-O8 179°; hydrogen bond N3-H···O9 1.86 Å	0.0
2	C1-C2-N3-C4 -1°; C2-N3-C4-S5 0°; N3-C4-N6-N7 0°; C4-N6-N7-O8 1°; hydrogen bond N3-H···O8 1.83 Å	13.2
3	C1-C2-N3-C4 179°; C2-N3-C4-S5 167°; N3-C4-N6-N7 -70°; C4-N6-N7-O8 -155°	22.3

### NC(=O)[C@@H]1CCC[C@H](N)N1

conformer	shape	ΔE (kJ/mol)
1	H11-N1-C2-O3 7°; N1-C2-C4-C5 99°; C7-C8-N9-H21 -68°; C2 on C4 equatorial; N9 on C8 equatorial	0.0
2	H11-N1-C2-O3 -176°; N1-C2-C4-C5 148°; C7-C8-N9-H21 54°; C2 on C4 equatorial; N9 on C8 equatorial	1.1
3	H11-N1-C2-O3 -175°; N1-C2-C4-C5 148°; C7-C8-N9-H21 -173°; C2 on C4 equatorial; N9 on C8 equatorial	2.0
4	H11-N1-C2-O3 -6°; N1-C2-C4-C5 -18°; C7-C8-N9-H21 -68°; C2 on C4 equatorial; N9 on C8 equatorial	8.3
5	H11-N1-C2-O3 172°; N1-C2-C4-C5 99°; C7-C8-N9-H21 168°; C2 on C4 equatorial; N9 on C8 equatorial	10.8